# Isomers (calculated, gas phase, 298.15 K, machine-learned potential, ±0.014 eV)

## C13H18N6O2S2

| isomer | enthalpy above the lowest of these (eV) |
| --- | --- |
| Cc1ncnnc1NCc1c(N)nsc1S(=O)(=O)[C@H]1C[C@H](C)C1 | 0.026 |
| Cc1ncnnc1NCc1c(N)nsc1S(=O)(=O)[C@H]1C[C@@H](C)C1 | 0.000 |

## C14H16F3N3O2S

| isomer | enthalpy above the lowest of these (eV) |
| --- | --- |
| FC(F)(F)O[C@@H]1CCCCC[C@@H]1OCc1nncc2nscc12 | 0.068 |
| FC(F)(F)O[C@@H]1CCCCC[C@H]1OCc1nncc2nscc12 | 0.000 |